Conformers, computed (isolated molecules, atoms numbered as in the SMILES, hydrogens last, ±0.1 kcal/mol):

**O=C(/C=C/CBr)C[N+](=O)[O-]**

conformer: shape, relative energy (kcal/mol)
1: O1-C2-C3-C4 168°; C3-C4-C5-Br6 115°; O1-C2-C7-N8 124°; C2-C7-N8-O9 130°, 0.00
2: O1-C2-C3-C4 4°; C3-C4-C5-Br6 115°; O1-C2-C7-N8 -158°; C2-C7-N8-O9 74°, 0.02
3: O1-C2-C3-C4 3°; C3-C4-C5-Br6 -116°; O1-C2-C7-N8 -155°; C2-C7-N8-O9 77°, 0.21
4: O1-C2-C3-C4 178°; C3-C4-C5-Br6 -117°; O1-C2-C7-N8 -1°; C2-C7-N8-O9 -89°, 0.37
5: O1-C2-C3-C4 166°; C3-C4-C5-Br6 -116°; O1-C2-C7-N8 126°; C2-C7-N8-O9 -51°, 0.53

**O=C(/C=C\CBr)C[N+](=O)[O-]**

1: O1-C2-C3-C4 -18°; C3-C4-C5-Br6 -127°; O1-C2-C7-N8 163°; C2-C7-N8-O9 -80°, 0.00
2: O1-C2-C3-C4 -19°; C3-C4-C5-Br6 -127°; O1-C2-C7-N8 153°; C2-C7-N8-O9 -79°, 0.00
3: O1-C2-C3-C4 5°; C3-C4-C5-Br6 -111°; O1-C2-C7-N8 -151°; C2-C7-N8-O9 -108°, 0.01
4: O1-C2-C3-C4 0°; C3-C4-C5-Br6 -112°; O1-C2-C7-N8 -159°; C2-C7-N8-O9 74°, 0.06
5: O1-C2-C3-C4 -1°; C3-C4-C5-Br6 -120°; O1-C2-C7-N8 -146°; C2-C7-N8-O9 -111°, 0.07

**O=C(/C=C\CC(F)(F)F)CC1CC1**

1: O1-C2-C3-C4 7°; C3-C4-C5-C6 170°; C4-C5-C6-F7 61°; O1-C2-C10-C11 -6°; C2-C10-C11-C12 -88°, 0.00
2: O1-C2-C3-C4 1°; C3-C4-C5-C6 180°; C4-C5-C6-F7 -60°; O1-C2-C10-C11 5°; C2-C10-C11-C12 158°, 0.00
3: O1-C2-C3-C4 -14°; C3-C4-C5-C6 -161°; C4-C5-C6-F7 -180°; O1-C2-C10-C11 -111°; C2-C10-C11-C12 -93°, 0.42
4: O1-C2-C3-C4 -18°; C3-C4-C5-C6 -145°; C4-C5-C6-F7 61°; O1-C2-C10-C11 114°; C2-C10-C11-C12 91°, 0.53

**O=C(/C=C/CC(F)(F)F)CCc1ccccc1**

1: O1-C2-C3-C4 167°; C3-C4-C5-C6 -130°; C4-C5-C6-F7 -179°; O1-C2-C10-C11 -74°; C2-C10-C11-C12 -66°, 0.00
2: O1-C2-C3-C4 180°; C3-C4-C5-C6 -122°; C4-C5-C6-F7 62°; O1-C2-C10-C11 -18°; C2-C10-C11-C12 -75°, 0.74
3: O1-C2-C3-C4 -180°; C3-C4-C5-C6 -122°; C4-C5-C6-F7 -59°; O1-C2-C10-C11 1°; C2-C10-C11-C12 -179°, 0.74
4: O1-C2-C3-C4 176°; C3-C4-C5-C6 -124°; C4-C5-C6-F7 -59°; O1-C2-C10-C11 17°; C2-C10-C11-C12 75°, 0.82
5: O1-C2-C3-C4 3°; C3-C4-C5-C6 -121°; C4-C5-C6-F7 -58°; O1-C2-C10-C11 0°; C2-C10-C11-C12 180°, 1.03

**O=C(/C=C\CC(F)(F)F)CF**

1: O1-C2-C3-C4 0°; C3-C4-C5-C6 178°; C4-C5-C6-F7 180°; O1-C2-C10-F11 179°, 0.00
2: O1-C2-C3-C4 4°; C3-C4-C5-C6 176°; C4-C5-C6-F7 -179°; O1-C2-C10-F11 0°, 1.59

**O=C(/C=C/CC(F)(F)F)C[N+](=O)[O-]**

1: O1-C2-C3-C4 -167°; C3-C4-C5-C6 -121°; C4-C5-C6-F7 -59°; O1-C2-C10-N11 -126°; C2-C10-N11-O12 -129°, 0.00
2: O1-C2-C3-C4 3°; C3-C4-C5-C6 123°; C4-C5-C6-F7 59°; O1-C2-C10-N11 -154°; C2-C10-N11-O12 -106°, 0.02
3: O1-C2-C3-C4 7°; C3-C4-C5-C6 -121°; C4-C5-C6-F7 -58°; O1-C2-C10-N11 -168°; C2-C10-N11-O12 -96°, 0.12
4: O1-C2-C3-C4 178°; C3-C4-C5-C6 -123°; C4-C5-C6-F7 62°; O1-C2-C10-N11 -3°; C2-C10-N11-O12 -87°, 0.41
5: O1-C2-C3-C4 -167°; C3-C4-C5-C6 123°; C4-C5-C6-F7 178°; O1-C2-C10-N11 -125°; C2-C10-N11-O12 52°, 0.54